Elephant cut from table salt, Na34Cl34, heated, 1.5 ps at each temperature, computed

| temperature (K) | bonds left from before heating | pieces | outcome |
| --- | --- | --- | --- |
| 300 | 99% | 1 | holds its shape |
| 700 | 97% | 1 | bends but holds |
| 1100 | 84% | 1 | rearranges |
| 1600 | 54% | 1 | loses its order |
| 2200 | 30% | 1 | loses its order |

Pyramid cut from lithium fluoride, Li33F33

Root-mean-square spreads of the atoms along three axes (Å): as cut 3.0 × 2.8 × 1.7, relaxed 2.8 × 2.5 × 2.2

Energy released: 7.6 eV, ±2%

Wagon cut from lithium fluoride, Li26F26

Root-mean-square spreads of the atoms along three axes (Å): as cut 4.3 × 3.2 × 1.6, relaxed 3.0 × 2.7 × 1.4

Energy released: 28.6 eV, ±2%